Conformers (calculated, gas phase, atoms numbered as in the SMILES, hydrogens last, machine-learned potential, ±0.1 kcal/mol)

CC(C)(CC[C@@H]1CCCO[C@H]2CCN[C@@H]12)n1ncnn1:

conformer: shape, energy above the lowest (kcal/mol)
- 1: C1-C2-C4-C5 -172°; C2-C4-C5-C6 -73°; C4-C5-C6-C7 -77°; C1-C2-N16-N17 119°, 0.00
- 2: C1-C2-C4-C5 59°; C2-C4-C5-C6 171°; C4-C5-C6-C7 62°; C1-C2-N16-N17 -166°, 0.08
- 3: C1-C2-C4-C5 -61°; C2-C4-C5-C6 -168°; C4-C5-C6-C7 -151°; C1-C2-N16-N17 168°, 1.15
- 4: C1-C2-C4-C5 180°; C2-C4-C5-C6 -159°; C4-C5-C6-C7 -69°; C1-C2-N16-N17 92°, 1.44
- 5: C1-C2-C4-C5 -58°; C2-C4-C5-C6 -167°; C4-C5-C6-C7 76°; C1-C2-N16-N17 -13°, 2.49

CC(C)(CC[C@@H]1CCCO[C@H]2CCN[C@H]12)n1ncnn1:

- 1: C1-C2-C4-C5 -59°; C2-C4-C5-C6 -174°; C4-C5-C6-C7 71°; C1-C2-N16-N17 179°, 0.00
- 2: C1-C2-C4-C5 -179°; C2-C4-C5-C6 172°; C4-C5-C6-C7 -59°; C1-C2-N16-N17 -108°, 0.27
- 3: C1-C2-C4-C5 -173°; C2-C4-C5-C6 -78°; C4-C5-C6-C7 -88°; C1-C2-N16-N17 -55°, 0.71
- 4: C1-C2-C4-C5 58°; C2-C4-C5-C6 159°; C4-C5-C6-C7 -78°; C1-C2-N16-N17 9°, 0.85
- 5: C1-C2-C4-C5 177°; C2-C4-C5-C6 -168°; C4-C5-C6-C7 -54°; C1-C2-N16-N17 -64°, 1.26

CC(C)(CCC1CCSCC1)C(=O)O:

- 1: C1-C2-C4-C5 61°; C2-C4-C5-C6 169°; C4-C5-C6-C7 61°; C1-C2-C12-O13 4°; C2-C12-O14-H34 -179°; C5 on C6 equatorial, 0.00
- 2: C1-C2-C4-C5 -46°; C2-C4-C5-C6 -64°; C4-C5-C6-C7 -65°; C1-C2-C12-O13 -3°; C2-C12-O14-H34 177°; C5 on C6 equatorial, 0.64
- 3: C1-C2-C4-C5 56°; C2-C4-C5-C6 171°; C4-C5-C6-C7 -67°; C1-C2-C12-O13 -146°; C2-C12-O14-H34 177°; C5 on C6 equatorial, 0.93
- 4: C1-C2-C4-C5 -81°; C2-C4-C5-C6 64°; C4-C5-C6-C7 -179°; C1-C2-C12-O13 11°; C2-C12-O14-H34 -178°; C5 on C6 equatorial, 1.84
- 5: C1-C2-C4-C5 -69°; C2-C4-C5-C6 171°; C4-C5-C6-C7 58°; C1-C2-C12-O13 122°; C2-C12-O14-H34 -180°; C5 on C6 equatorial, 1.94

CC(C)(CC[C@@H]1CNCOC1)c1ccccc1COc1cnno1:

- 1: C1-C2-C4-C5 73°; C2-C4-C5-C6 -175°; C4-C5-C6-C7 -65°; C1-C2-C12-C13 -7°; C16-C17-C18-O19 92°; C5 on C6 equatorial, 0.00
- 2: C1-C2-C4-C5 65°; C2-C4-C5-C6 80°; C4-C5-C6-C7 -174°; C1-C2-C12-C13 173°; C16-C17-C18-O19 100°; C5 on C6 equatorial, 0.60
- 3: C1-C2-C4-C5 -49°; C2-C4-C5-C6 -177°; C4-C5-C6-C7 -65°; C1-C2-C12-C13 128°; C16-C17-C18-O19 -93°; C5 on C6 equatorial, 1.09
- 4: C1-C2-C4-C5 70°; C2-C4-C5-C6 -179°; C4-C5-C6-C7 56°; C1-C2-C12-C13 19°; C16-C17-C18-O19 111°; C5 on C6 equatorial, 1.38
- 5: C1-C2-C4-C5 162°; C2-C4-C5-C6 67°; C4-C5-C6-C7 180°; C1-C2-C12-C13 128°; C16-C17-C18-O19 18°; C5 on C6 equatorial, 1.45